# Bond lengths and angles (calculated, isolated molecules, atoms numbered as in the SMILES, hydrogens last)

## N/C=N\OC(=O)CC(F)F

| bond | length (Å) |
| --- | --- |
| N1-C2 | 1.352 |
| C2=N3 | 1.285 |
| N3-O4 | 1.433 |
| O4-C5 | 1.358 |
| C5=O6 | 1.198 |
| C5-C7 | 1.505 |
| C7-C8 | 1.506 |
| C8-F9 | 1.357 |
| C8-F10 | 1.361 |
| N1-H11 | 1.000 |
| N1-H12 | 1.004 |
| C2-H13 | 1.080 |
| C7-H14 | 1.089 |
| C7-H15 | 1.087 |
| C8-H16 | 1.086 |

| angle | value (degrees) |
| --- | --- |
| N1-C2-N3 | 127.2 |
| C2-N3-O4 | 107.1 |
| N3-O4-C5 | 113.8 |
| O4-C5-O6 | 117.9 |
| O4-C5-C7 | 117.5 |
| O6-C5-C7 | 124.6 |
| C5-C7-C8 | 110.5 |
| C7-C8-F9 | 109.8 |
| C7-C8-F10 | 108.9 |
| F9-C8-F10 | 106.9 |

## N/C=N/OC(=O)CCc1ccccc1

| bond | length (Å) |
| --- | --- |
| N1-C2 | 1.367 |
| C2=N3 | 1.279 |
| N3-O4 | 1.436 |
| O4-C5 | 1.352 |
| C5=O6 | 1.199 |
| C5-C7 | 1.507 |
| C7-C8 | 1.538 |
| C8-C9 | 1.505 |
| C9:C10 | 1.396 |
| C10:C11 | 1.389 |
| C11:C12 | 1.392 |
| C12:C13 | 1.390 |
| C13:C14 | 1.392 |
| C14:C9 | 1.395 |
| N1-H15 | 1.003 |
| N1-H16 | 1.006 |
| C2-H17 | 1.086 |
| C7-H18 | 1.089 |
| C7-H19 | 1.088 |
| C8-H20 | 1.090 |
| C8-H21 | 1.089 |
| C10-H22 | 1.083 |
| C11-H23 | 1.081 |
| C12-H24 | 1.081 |
| C13-H25 | 1.081 |
| C14-H26 | 1.082 |

| angle | value (degrees) |
| --- | --- |
| N1-C2-N3 | 120.4 |
| C2-N3-O4 | 107.1 |
| N3-O4-C5 | 112.7 |
| O4-C5-O6 | 125.3 |
| O4-C5-C7 | 109.6 |
| O6-C5-C7 | 125.0 |
| C5-C7-C8 | 108.7 |
| C7-C8-C9 | 111.6 |
| C8-C9-C10 | 120.7 |
| C8-C9-C14 | 120.5 |
| C10-C9-C14 | 118.7 |
| C9-C10-C11 | 120.9 |
| C10-C11-C12 | 120.1 |
| C11-C12-C13 | 119.6 |

## N/C=N\OC(=O)COC(F)(F)F

| bond | length (Å) |
| --- | --- |
| N1-C2 | 1.350 |
| C2=N3 | 1.285 |
| N3-O4 | 1.434 |
| O4-C5 | 1.359 |
| C5=O6 | 1.192 |
| C5-C7 | 1.518 |
| C7-O8 | 1.420 |
| O8-C9 | 1.340 |
| C9-F10 | 1.317 |
| C9-F11 | 1.334 |
| C9-F12 | 1.342 |
| N1-H13 | 1.004 |
| N1-H14 | 1.000 |
| C2-H15 | 1.080 |
| C7-H16 | 1.085 |
| C7-H17 | 1.087 |

| angle | value (degrees) |
| --- | --- |
| N1-C2-N3 | 127.1 |
| C2-N3-O4 | 107.2 |
| N3-O4-C5 | 112.9 |
| O4-C5-O6 | 119.0 |
| O4-C5-C7 | 115.8 |
| O6-C5-C7 | 125.1 |
| C5-C7-O8 | 109.7 |
| C7-O8-C9 | 115.0 |
| O8-C9-F10 | 108.4 |
| O8-C9-F11 | 112.9 |
| O8-C9-F12 | 112.0 |
| F10-C9-F11 | 109.0 |
| F10-C9-F12 | 108.2 |
| F11-C9-F12 | 106.3 |

## N/C=N\OC(=O)Cc1ccc([N+](=O)[O-])cc1

| bond | length (Å) |
| --- | --- |
| N1-C2 | 1.351 |
| C2=N3 | 1.285 |
| N3-O4 | 1.432 |
| O4-C5 | 1.360 |
| C5=O6 | 1.199 |
| C5-C7 | 1.510 |
| C7-C8 | 1.511 |
| C8:C9 | 1.396 |
| C9:C10 | 1.387 |
| C10:C11 | 1.386 |
| C11-N12 | 1.468 |
| N12=O13 | 1.222 |
| N12-O14 | 1.223 |
| C11:C15 | 1.386 |
| C15:C16 | 1.388 |
| C16:C8 | 1.393 |
| N1-H17 | 1.004 |
| N1-H18 | 1.000 |
| C2-H19 | 1.080 |
| C7-H20 | 1.085 |
| C7-H21 | 1.088 |
| C9-H22 | 1.082 |
| C10-H23 | 1.078 |
| C15-H24 | 1.078 |
| C16-H25 | 1.081 |

| angle | value (degrees) |
| --- | --- |
| N1-C2-N3 | 127.3 |
| C2-N3-O4 | 107.1 |
| N3-O4-C5 | 114.3 |
| O4-C5-O6 | 117.6 |
| O4-C5-C7 | 118.2 |
| O6-C5-C7 | 124.2 |
| C5-C7-C8 | 110.5 |
| C7-C8-C9 | 119.8 |
| C7-C8-C16 | 120.8 |
| C9-C8-C16 | 119.4 |
| C8-C9-C10 | 120.7 |
| C9-C10-C11 | 118.4 |
| C10-C11-N12 | 118.9 |
| C10-C11-C15 | 122.3 |